Computed conformers (isolated molecules, atoms numbered as in the SMILES, hydrogens last, ±0.1 kcal/mol)

**COC(=O)C/C=C\Oc1ccccc1**

| conformer | shape | ΔE (kcal/mol) |
| --- | --- | --- |
| 1 | C1-O2-C3-O4 0°; O2-C3-C5-C6 171°; C3-C5-C6-C7 -138°; C6-C7-O8-C9 147°; C7-O8-C9-C10 -27° | 0.00 |
| 2 | C1-O2-C3-O4 0°; O2-C3-C5-C6 174°; C3-C5-C6-C7 -137°; C6-C7-O8-C9 145°; C7-O8-C9-C10 -29° | 0.04 |
| 3 | C1-O2-C3-O4 -1°; O2-C3-C5-C6 165°; C3-C5-C6-C7 -132°; C6-C7-O8-C9 -149°; C7-O8-C9-C10 27° | 0.34 |
| 4 | C1-O2-C3-O4 1°; O2-C3-C5-C6 -163°; C3-C5-C6-C7 140°; C6-C7-O8-C9 151°; C7-O8-C9-C10 153° | 0.35 |
| 5 | C1-O2-C3-O4 0°; O2-C3-C5-C6 164°; C3-C5-C6-C7 -61°; C6-C7-O8-C9 141°; C7-O8-C9-C10 148° | 0.72 |

**COC(=O)COc1cccc(C(F)(F)F)c1**

| conformer | shape | ΔE (kcal/mol) |
| --- | --- | --- |
| 1 | C1-O2-C3-O4 1°; O2-C3-C5-O6 -171°; C3-C5-O6-C7 71°; C5-O6-C7-C8 -178°; C10-C11-C12-F13 -137° | 0.00 |
| 2 | C1-O2-C3-O4 -1°; O2-C3-C5-O6 174°; C3-C5-O6-C7 -72°; C5-O6-C7-C8 179°; C10-C11-C12-F13 -82° | 0.08 |
| 3 | C1-O2-C3-O4 2°; O2-C3-C5-O6 18°; C3-C5-O6-C7 70°; C5-O6-C7-C8 -179°; C10-C11-C12-F13 -88° | 0.15 |
| 4 | C1-O2-C3-O4 -2°; O2-C3-C5-O6 -25°; C3-C5-O6-C7 -68°; C5-O6-C7-C8 -2°; C10-C11-C12-F13 -157° | 0.25 |
| 5 | C1-O2-C3-O4 -1°; O2-C3-C5-O6 177°; C3-C5-O6-C7 -74°; C5-O6-C7-C8 1°; C10-C11-C12-F13 -90° | 0.47 |

**C[C@](CCOc1nnon1)(c1nnno1)C(F)F**

| conformer | shape | ΔE (kcal/mol) |
| --- | --- | --- |
| 1 | C1-C2-C3-C4 -49°; C2-C3-C4-O5 -57°; C3-C4-O5-C6 -80°; C4-O5-C6-N7 178°; C1-C2-C11-N12 -24° | 0.00 |
| 2 | C1-C2-C3-C4 -63°; C2-C3-C4-O5 76°; C3-C4-O5-C6 177°; C4-O5-C6-N7 -179°; C1-C2-C11-N12 168° | 0.61 |
| 3 | C1-C2-C3-C4 175°; C2-C3-C4-O5 56°; C3-C4-O5-C6 -174°; C4-O5-C6-N7 177°; C1-C2-C11-N12 -101° | 0.64 |
| 4 | C1-C2-C3-C4 -59°; C2-C3-C4-O5 -175°; C3-C4-O5-C6 -179°; C4-O5-C6-N7 180°; C1-C2-C11-N12 169° | 0.79 |
| 5 | C1-C2-C3-C4 -61°; C2-C3-C4-O5 179°; C3-C4-O5-C6 -81°; C4-O5-C6-N7 -179°; C1-C2-C11-N12 -32° | 1.38 |